Conformers of CN(/C=C/OC(F)(F)F)COC(F)(F)F, computed (gas phase, atoms numbered as in the SMILES, hydrogens last, machine-learned potential, ±0.1 kcal/mol):

conformer: shape | ΔE (kcal/mol)
- 1: C1-N2-C3-C4 6°; C3-C4-O5-C6 -124°; C4-O5-C6-F7 -177°; C1-N2-C10-O11 69°; N2-C10-O11-C12 -172° | 0.00
- 2: C1-N2-C3-C4 -8°; C3-C4-O5-C6 -126°; C4-O5-C6-F7 -177°; C1-N2-C10-O11 -69°; N2-C10-O11-C12 175° | 0.01
- 3: C1-N2-C3-C4 6°; C3-C4-O5-C6 -119°; C4-O5-C6-F7 -176°; C1-N2-C10-O11 70°; N2-C10-O11-C12 -179° | 0.02
- 4: C1-N2-C3-C4 4°; C3-C4-O5-C6 -119°; C4-O5-C6-F7 -57°; C1-N2-C10-O11 64°; N2-C10-O11-C12 107° | 0.26